Computed forces (±0.009 eV/Å), one bond to hydrogen stretched or pressed. Atoms in the order of the SMILES, hydrogens last

| molecule | bond | relaxed length (Å) | length (Å) | force on H, away from its neighbour (eV/Å) | energy above the relaxed shape (eV) |
| --- | --- | --- | --- | --- | --- |
| O/N=C(/CCc1ccccc1)c1ccncc1 | C16–H30 | 1.082 | 0.996 | 3.874 | 0.154 |
| Clc1ccc(CCC2CCC2)cc1 | C6–H16 | 1.091 | 1.418 | -4.325 | 0.963 |
| CC#CCC(=O)/C=C\CCO | C10–H22 | 1.091 | 0.960 | 6.290 | 0.361 |
| COC(=O)CC(N)(C#N)C#N | C5–H16 | 1.088 | 1.001 | 3.778 | 0.152 |
| CC(C)/C=[O+]/[O-] | C3–H11 | 1.088 | 1.306 | -3.977 | 0.530 |
| N[C@H]1N[C@@H]1C=O | N1–H8 | 1.012 | 0.890 | 8.042 | 0.429 |
| C[S@](=O)[C@H]1O[C@@H]1[N+](=O)[O-] | C1–H10 | 1.086 | 0.999 | 3.855 | 0.156 |
| OCC[C@H]1O[C@H]1S | C2–H10 | 1.096 | 1.206 | -2.466 | 0.150 |